Effects of one substituent, computed (gas phase, 298.15 K, machine-learned potential, ±0.6 kcal/mol)

**Bond dissociation enthalpy**

substituent	molecule	product	bond dissociation enthalpy (kcal/mol)
methyl	CSC(C)NC(=O)c1ccccc1	CSC(C)NC(=O)c1[c]cccc1 + [H]	110.6
cyclopropyl	CSC(NC(=O)c1ccccc1)C1CC1	CSC(NC(=O)c1[c]cccc1)C1CC1 + [H]	110.6
aminomethyl	CSC(CN)NC(=O)c1ccccc1	CSC(CN)NC(=O)c1[c]cccc1 + [H]	110.6
isopropyl	CSC(NC(=O)c1ccccc1)C(C)C	CSC(NC(=O)c1[c]cccc1)C(C)C + [H]	110.7
H	CSCNC(=O)c1ccccc1	CSCNC(=O)c1[c]cccc1 + [H]	110.7
vinyl	C=CC(NC(=O)c1ccccc1)SC	C=CC(NC(=O)c1[c]cccc1)SC + [H]	110.7
tert-butyl	CSC(NC(=O)c1ccccc1)C(C)(C)C	CSC(NC(=O)c1[c]cccc1)C(C)(C)C + [H]	110.7
methoxy	COC(NC(=O)c1ccccc1)SC	COC(NC(=O)c1[c]cccc1)SC + [H]	110.7
phenyl	CSC(NC(=O)c1ccccc1)c1ccccc1	CSC(NC(=O)c1[c]cccc1)c1ccccc1 + [H]	110.8
methylthio	CSC(NC(=O)c1ccccc1)SC	CSC(NC(=O)c1[c]cccc1)SC + [H]	110.9
ethynyl	C#CC(NC(=O)c1ccccc1)SC	C#CC(NC(=O)c1[c]cccc1)SC + [H]	110.9
mercapto	CSC(S)NC(=O)c1ccccc1	CSC(S)NC(=O)c1[c]cccc1 + [H]	110.9
chloro	CSC(Cl)NC(=O)c1ccccc1	CSC(Cl)NC(=O)c1[c]cccc1 + [H]	110.9
fluoro	CSC(F)NC(=O)c1ccccc1	CSC(F)NC(=O)c1[c]cccc1 + [H]	110.9
hydroxymethyl	CSC(CO)NC(=O)c1ccccc1	CSC(CO)NC(=O)c1[c]cccc1 + [H]	111.0
amino	CSC(N)NC(=O)c1ccccc1	CSC(N)NC(=O)c1[c]cccc1 + [H]	111.0
hydroxy	CSC(O)NC(=O)c1ccccc1	CSC(O)NC(=O)c1[c]cccc1 + [H]	111.0
bromo	CSC(Br)NC(=O)c1ccccc1	CSC(Br)NC(=O)c1[c]cccc1 + [H]	111.0
dimethylamino	CSC(NC(=O)c1ccccc1)N(C)C	CSC(NC(=O)c1[c]cccc1)N(C)C + [H]	111.0
trifluoromethyl	CSC(NC(=O)c1ccccc1)C(F)(F)F	CSC(NC(=O)c1[c]cccc1)C(F)(F)F + [H]	111.0
formyl	CSC(C=O)NC(=O)c1ccccc1	CSC(C=O)NC(=O)c1[c]cccc1 + [H]	111.0
acetyl	CSC(NC(=O)c1ccccc1)C(C)=O	CSC(NC(=O)c1[c]cccc1)C(C)=O + [H]	111.0
methylsulfonyl	CSC(NC(=O)c1ccccc1)S(C)(=O)=O	CSC(NC(=O)c1[c]cccc1)S(C)(=O)=O + [H]	111.1
carboxy	CSC(NC(=O)c1ccccc1)C(=O)O	CSC(NC(=O)c1[c]cccc1)C(=O)O + [H]	111.2
ethyl	CCC(NC(=O)c1ccccc1)SC	CCC(NC(=O)c1[c]cccc1)SC + [H]	111.2
methoxycarbonyl	COC(=O)C(NC(=O)c1ccccc1)SC	COC(=O)C(NC(=O)c1[c]cccc1)SC + [H]	111.2
acetamido	CSC(NC(C)=O)NC(=O)c1ccccc1	CSC(NC(C)=O)NC(=O)c1[c]cccc1 + [H]	111.3
cyano	CSC(C#N)NC(=O)c1ccccc1	CSC(C#N)NC(=O)c1[c]cccc1 + [H]	111.3
acetoxy	CSC(NC(=O)c1ccccc1)OC(C)=O	CSC(NC(=O)c1[c]cccc1)OC(C)=O + [H]	111.3
carbamoyl	CSC(NC(=O)c1ccccc1)C(N)=O	CSC(NC(=O)c1[c]cccc1)C(N)=O + [H]	111.4
nitro	CSC(NC(=O)c1ccccc1)[N+](=O)[O-]	CSC(NC(=O)c1[c]cccc1)[N+](=O)[O-] + [H]	111.9

substituent	molecule	product	bond dissociation enthalpy (kcal/mol)
4-aminophenyl	Nc1ccc(COS(=O)(=O)c2ccccc2)cc1	Nc1ccc(COS(=O)(=O)c2c[c]ccc2)cc1 + [H]	113.2
4-methylphenyl	Cc1ccc(COS(=O)(=O)c2ccccc2)cc1	Cc1ccc(COS(=O)(=O)c2c[c]ccc2)cc1 + [H]	113.2
phenyl	O=S(=O)(OCc1ccccc1)c1ccccc1	O=S(=O)(OCc1ccccc1)c1c[c]ccc1 + [H]	113.2
4-chlorophenyl	O=S(=O)(OCc1ccc(Cl)cc1)c1ccccc1	O=S(=O)(OCc1ccc(Cl)cc1)c1c[c]ccc1 + [H]	113.2
trimethylsilyl	C[Si](C)(C)COS(=O)(=O)c1ccccc1	C[Si](C)(C)COS(=O)(=O)c1c[c]ccc1 + [H]	113.2
tert-butyl	CC(C)(C)COS(=O)(=O)c1ccccc1	CC(C)(C)COS(=O)(=O)c1c[c]ccc1 + [H]	113.3
isopropenyl	C=C(C)COS(=O)(=O)c1ccccc1	C=C(C)COS(=O)(=O)c1c[c]ccc1 + [H]	113.3
4-pyridyl	O=S(=O)(OCc1ccncc1)c1ccccc1	O=S(=O)(OCc1ccncc1)c1c[c]ccc1 + [H]	113.3
cyclobutyl	O=S(=O)(OCC1CCC1)c1ccccc1	O=S(=O)(OCC1CCC1)c1c[c]ccc1 + [H]	113.3
acetamido	CC(=O)NCOS(=O)(=O)c1ccccc1	CC(=O)NCOS(=O)(=O)c1c[c]ccc1 + [H]	113.3
methylthio	CSCOS(=O)(=O)c1ccccc1	CSCOS(=O)(=O)c1c[c]ccc1 + [H]	113.3
ethynyl	C#CCOS(=O)(=O)c1ccccc1	C#CCOS(=O)(=O)c1c[c]ccc1 + [H]	113.3
ethyl	CCCOS(=O)(=O)c1ccccc1	CCCOS(=O)(=O)c1c[c]ccc1 + [H]	113.3
isopropyl	CC(C)COS(=O)(=O)c1ccccc1	CC(C)COS(=O)(=O)c1c[c]ccc1 + [H]	113.3
methoxy	COCOS(=O)(=O)c1ccccc1	COCOS(=O)(=O)c1c[c]ccc1 + [H]	113.3
methylsulfinyl	CS(=O)COS(=O)(=O)c1ccccc1	CS(=O)COS(=O)(=O)c1c[c]ccc1 + [H]	113.3
vinyl	C=CCOS(=O)(=O)c1ccccc1	C=CCOS(=O)(=O)c1c[c]ccc1 + [H]	113.3
methyl	CCOS(=O)(=O)c1ccccc1	CCOS(=O)(=O)c1c[c]ccc1 + [H]	113.3
methoxycarbonyl	COC(=O)COS(=O)(=O)c1ccccc1	COC(=O)COS(=O)(=O)c1c[c]ccc1 + [H]	113.3
propynyl	CC#CCOS(=O)(=O)c1ccccc1	CC#CCOS(=O)(=O)c1c[c]ccc1 + [H]	113.3
allyl	C=CCCOS(=O)(=O)c1ccccc1	C=CCCOS(=O)(=O)c1c[c]ccc1 + [H]	113.4
acetoxy	CC(=O)OCOS(=O)(=O)c1ccccc1	CC(=O)OCOS(=O)(=O)c1c[c]ccc1 + [H]	113.4
aminomethyl	NCCOS(=O)(=O)c1ccccc1	NCCOS(=O)(=O)c1c[c]ccc1 + [H]	113.4
fluoromethyl	O=S(=O)(OCCF)c1ccccc1	O=S(=O)(OCCF)c1c[c]ccc1 + [H]	113.4
methylsulfonyl	CS(=O)(=O)COS(=O)(=O)c1ccccc1	CS(=O)(=O)COS(=O)(=O)c1c[c]ccc1 + [H]	113.4
propargyl	C#CCCOS(=O)(=O)c1ccccc1	C#CCCOS(=O)(=O)c1c[c]ccc1 + [H]	113.4
mercapto	O=S(=O)(OCS)c1ccccc1	O=S(=O)(OCS)c1c[c]ccc1 + [H]	113.4
fluoro	O=S(=O)(OCF)c1ccccc1	O=S(=O)(OCF)c1c[c]ccc1 + [H]	113.4
hydroxy	O=S(=O)(OCO)c1ccccc1	O=S(=O)(OCO)c1c[c]ccc1 + [H]	113.5
dihydroxyboryl	O=S(=O)(OCB(O)O)c1ccccc1	O=S(=O)(OCB(O)O)c1c[c]ccc1 + [H]	113.5
chloro	O=S(=O)(OCCl)c1ccccc1	O=S(=O)(OCCl)c1c[c]ccc1 + [H]	113.5
4-fluorophenyl	O=S(=O)(OCc1ccc(F)cc1)c1ccccc1	O=S(=O)(OCc1ccc(F)cc1)c1c[c]ccc1 + [H]	113.5
formyl	O=CCOS(=O)(=O)c1ccccc1	O=CCOS(=O)(=O)c1c[c]ccc1 + [H]	113.5
phenoxy	O=S(=O)(OCOc1ccccc1)c1ccccc1	O=S(=O)(OCOc1ccccc1)c1c[c]ccc1 + [H]	113.5
hydroxymethyl	O=S(=O)(OCCO)c1ccccc1	O=S(=O)(OCCO)c1c[c]ccc1 + [H]	113.5
trifluoromethoxy	O=S(=O)(OCOC(F)(F)F)c1ccccc1	O=S(=O)(OCOC(F)(F)F)c1c[c]ccc1 + [H]	113.5
nitro	O=[N+]([O-])COS(=O)(=O)c1ccccc1	O=[N+]([O-])COS(=O)(=O)c1c[c]ccc1 + [H]	113.6
trifluoromethyl	O=S(=O)(OCC(F)(F)F)c1ccccc1	O=S(=O)(OCC(F)(F)F)c1c[c]ccc1 + [H]	113.6
cyano	N#CCOS(=O)(=O)c1ccccc1	N#CCOS(=O)(=O)c1c[c]ccc1 + [H]	113.6
cyanomethyl	N#CCCOS(=O)(=O)c1ccccc1	N#CCCOS(=O)(=O)c1c[c]ccc1 + [H]	113.8

**Hydration of the carbonyl group with O**

substituent	molecule	product	reaction enthalpy (kcal/mol)
formyl	O=CC(C=O)Cc1ccco1	O=CC(Cc1ccco1)C(O)O	-10.3
2-furyl	O=CC(Cc1ccco1)c1ccco1	OC(O)C(Cc1ccco1)c1ccco1	-8.0
methylthio	CSC(C=O)Cc1ccco1	CSC(Cc1ccco1)C(O)O	-7.8
H	O=CCCc1ccco1	OC(O)CCc1ccco1	-7.7
isopropyl	CC(C)C(C=O)Cc1ccco1	CC(C)C(Cc1ccco1)C(O)O	-7.1
allyl	C=CCC(C=O)Cc1ccco1	C=CCC(Cc1ccco1)C(O)O	-6.9
silyl	O=CC([SiH3])Cc1ccco1	OC(O)C([SiH3])Cc1ccco1	-5.1